## Geometry, computed (gas phase, Å, at the energy minimum)

### CC[C@@H]1CC[C@H](C(=O)N2CCCC2)[C@H](S(=O)(=O)NC2CC2)C1, C16H28N2O3S

Rotational constants (GHz): 0.301, 0.220, 0.152

50
CC[C@@H]1CC[C@H](C(=O)N2CCCC2)[C@H](S(=O)(=O)NC2CC2)C1 C16H28N2O3S
C -2.02 2.13 0.45
O -1.85 -1.35 -2.35
H 2.51 -3.43 3.55
H -1.62 3.85 -0.76
H 1.93 -0.60 -4.54
H 3.75 -1.62 1.82
H -0.48 -1.25 -4.71
O -0.21 -2.45 -0.84
O 1.79 0.06 0.13
H -1.74 1.38 -1.55
C -1.25 1.30 -0.58
C 0.93 -2.75 2.24
H -0.79 -1.15 1.71
H 1.63 -4.75 2.76
C 3.01 -3.63 1.46
C 1.20 0.19 -4.58
H -2.32 5.59 0.89
H 1.52 1.11 -5.05
C 2.03 -3.74 2.62
H -2.18 -0.51 0.07
C -0.39 0.95 1.98
H -2.69 4.35 2.08
H 3.25 -1.87 0.15
H 0.20 -3.20 1.58
C 1.12 -0.66 0.88
C -0.24 -0.20 -4.68
C 3.03 -2.13 1.18
H 0.00 1.32 -3.10
H -1.85 2.42 2.60
H -0.92 0.44 -5.23
H 1.29 -0.41 -1.71
C -2.63 4.55 1.01
H -0.14 0.72 3.02
H 2.61 -4.16 0.59
C -1.66 3.61 0.31
H -0.64 3.76 0.69
H -2.53 0.87 2.16
C 0.29 0.32 -3.39
C -1.17 -0.16 -0.14
N 0.51 -0.63 -2.33
C -0.33 -0.34 1.15
H -3.09 2.02 0.24
S -0.72 -1.27 -1.48
N 1.67 -1.71 1.52
H -3.63 4.44 0.59
H 0.37 1.64 1.61
H -0.23 1.69 -0.68
H 0.43 -2.34 3.12
H 3.99 -4.03 1.69
C -1.77 1.60 1.88

### C[C@@H]1CC[C@@H](CCO)[C@@H](N)[C@@H]1NO, C9H20N2O2

Rotational constants (GHz): 1.079, 0.500, 0.460

33
C[C@@H]1CC[C@@H](CCO)[C@@H](N)[C@@H]1NO C9H20N2O2
H -0.57 0.14 -1.35
C 0.41 0.29 -0.88
C -0.50 -0.03 1.91
N -1.67 -1.52 0.35
H 1.58 -0.45 -2.53
H -2.36 -1.58 1.08
C -0.76 1.25 1.12
H -1.85 -2.76 -1.08
H -0.07 -2.11 1.58
H -1.45 0.55 3.76
H 0.59 -1.84 -0.82
C 1.45 0.49 -1.98
H 2.13 -1.83 1.07
H 0.48 0.07 2.38
H 0.08 2.39 -0.50
C 1.10 1.58 -2.98
O -0.10 1.32 -3.69
H 1.88 1.64 -3.74
O -1.62 -2.87 -0.15
N 1.99 -0.97 0.54
H 2.72 -0.96 -0.16
C 0.68 -1.01 -0.11
H -0.80 2.10 1.82
H 1.28 1.64 0.55
H 2.42 0.74 -1.53
C -0.38 -1.24 0.98
H -1.39 -1.19 3.52
H -2.55 -0.20 2.63
C -1.53 -0.23 3.02
H -0.83 1.35 -3.07
C 0.31 1.48 0.07
H 1.05 2.55 -2.48
H -1.74 1.19 0.65